# Computed tautomers (gas phase, 298.15 K, from a machine-learned potential, ±0.7 kcal/mol)

tautomer A: tautomer B; ΔH (A to B) (kcal/mol); ΔG (A to B) (kcal/mol)
- C=CC=C(C(=O)CC(C)=O)c1ccccc1: C=CC=C(C(=O)CC(=C)O)c1ccccc1; 12.9; 13.2
- C=CC=C(C(=O)CC(C)=O)c1ccccc1: C=CC=C(C(O)=CC(=C)O)c1ccccc1; 13.5; 14.0
- C=CC=C(C(=O)CC(C)=O)c1ccccc1: C=CC=C(C(O)=CC(C)=O)c1ccccc1; -4.4; -4.4
- C=CC=C(C(=O)CC(C)=O)c1ccccc1: C=CC=C(C(=O)C=C(C)O)c1ccccc1; -3.9; -3.3